## Computed conformers (gas phase, atoms numbered as in the SMILES, hydrogens last, ±0.1 kcal/mol)

### C=Cc1oc(C(F)(F)F)cc1C(C)(C)C

conformer: shape | relative energy (kcal/mol)
1: C1-C2-C3-O4 0°; O4-C5-C6-F7 -179°; C10-C11-C12-C13 0° | 0.00
2: C1-C2-C3-O4 0°; O4-C5-C6-F7 58°; C10-C11-C12-C13 177° | 0.61

### C[C@H]1SC[C@H](F)[C@H](C)S1

1: C1 on C2 equatorial; F6 on C5 equatorial; C8 on C7 axial | 0.00
2: differs in other angles | 3.18
3: differs in other angles | 4.22
4: differs in other angles | 4.76
5: differs in other angles | 5.49